Computed conformers (isolated molecules, atoms numbered as in the SMILES, hydrogens last, ±0.1 kcal/mol):

C=C[C@@H](C=O)CP(C)C

{"conformer": "1", "shape": "C1-C2-C3-C4 99°; C2-C3-C4-O5 118°; C2-C3-C6-P7 55°; C3-C6-P7-C8 167°", "energy_above_the_lowest_kcal_per_mol": 0.00}
{"conformer": "2", "shape": "C1-C2-C3-C4 108°; C2-C3-C4-O5 107°; C2-C3-C6-P7 158°; C3-C6-P7-C8 -175°", "energy_above_the_lowest_kcal_per_mol": 0.56}
{"conformer": "3", "shape": "C1-C2-C3-C4 -114°; C2-C3-C4-O5 -92°; C2-C3-C6-P7 180°; C3-C6-P7-C8 -75°", "energy_above_the_lowest_kcal_per_mol": 0.57}
{"conformer": "4", "shape": "C1-C2-C3-C4 109°; C2-C3-C4-O5 107°; C2-C3-C6-P7 155°; C3-C6-P7-C8 -60°", "energy_above_the_lowest_kcal_per_mol": 0.85}
{"conformer": "5", "shape": "C1-C2-C3-C4 -25°; C2-C3-C4-O5 123°; C2-C3-C6-P7 66°; C3-C6-P7-C8 179°", "energy_above_the_lowest_kcal_per_mol": 0.94}

C=C[C@@H](C=O)CS(C)(=O)=O

{"conformer": "1", "shape": "C1-C2-C3-C4 112°; C2-C3-C4-O5 103°; C2-C3-C6-S7 171°; C3-C6-S7-C8 108°", "energy_above_the_lowest_kcal_per_mol": 0.00}
{"conformer": "2", "shape": "C1-C2-C3-C4 109°; C2-C3-C4-O5 114°; C2-C3-C6-S7 157°; C3-C6-S7-C8 82°", "energy_above_the_lowest_kcal_per_mol": 0.28}
{"conformer": "3", "shape": "C1-C2-C3-C4 109°; C2-C3-C4-O5 120°; C2-C3-C6-S7 76°; C3-C6-S7-C8 -81°", "energy_above_the_lowest_kcal_per_mol": 0.58}
{"conformer": "4", "shape": "C1-C2-C3-C4 -24°; C2-C3-C4-O5 125°; C2-C3-C6-S7 79°; C3-C6-S7-C8 178°", "energy_above_the_lowest_kcal_per_mol": 0.92}
{"conformer": "5", "shape": "C1-C2-C3-C4 111°; C2-C3-C4-O5 153°; C2-C3-C6-S7 -67°; C3-C6-S7-C8 -111°", "energy_above_the_lowest_kcal_per_mol": 1.31}